**Electron affinities of radicals (computed, isolated molecules, 298.15 K, ±2 kJ/mol)**

radical,anion,electron affinity (kJ/mol)
[O]C=Cc1cccs1,[O-]C=Cc1cccs1,192.3
[O]CC=CC(F)(F)F,[O-]CC=CC(F)(F)F,240.6
[O]CC=COC(F)(F)F,[O-]CC=COC(F)(F)F,229.8
[O]CC=Cc1ccco1,[O-]CC=Cc1ccco1,208.3
[O]CCC=CC(F)(F)F,[O-]CCC=CC(F)(F)F,223.9